**Geometry, calculated (isolated molecules, Å, at the energy minimum)**

11
C3H5FOS
H 0.9203 2.6191 1.1194
C 0.2354 2.0171 0.5283
H -0.2331 -2.4617 -1.2632
O -0.2756 0.0797 -1.4702
C -0.0623 -0.5088 -0.4450
H 0.4709 2.0516 -0.5320
F -1.0401 2.4994 0.7121
H 0.7464 -2.3729 0.2282
C -0.1384 -2.0009 -0.2851
S 0.3835 0.3247 1.0832
H -1.0070 -2.2473 0.3243
SMILES: CC(=O)SCF

22
C9H10O2S
H 1.4157 -3.9404 -0.0250
H -2.6663 1.7856 -0.6864
C 0.7657 -3.1025 -0.2303
H 1.1444 -2.1345 1.6444
H 1.6646 3.8013 1.9058
C 1.6386 3.1901 1.0076
H 2.4563 2.4712 1.0530
S -0.3391 2.2897 -0.6571
H -1.8383 1.0755 0.7268
C -1.7914 1.2406 -0.3499
C 0.6143 -2.0880 0.7035
C -0.2186 -0.9976 0.4533
H 1.7629 3.8080 0.1219
H 0.1818 -3.8087 -2.1756
C 0.3461 2.4206 0.9797
O -0.1587 1.9365 1.9627
O -1.7727 0.0625 -1.1067
H -0.3207 -0.2247 1.2000
C -0.9025 -0.9384 -0.7549
C -0.7559 -1.9492 -1.7027
C 0.0732 -3.0272 -1.4370
H -1.2992 -1.8705 -2.6331
SMILES: CC(=O)SCOc1ccccc1

13
C3H5NO3S
O 3.0312 -1.2766 -1.1699
O 2.2651 -0.1964 0.5500
C 0.7399 -1.2158 -0.9294
H -1.2196 1.4901 2.0313
O -0.3247 1.3511 -0.7484
C -0.8410 0.6955 0.1152
S -0.5091 -1.0585 0.3173
H 0.7927 -2.2349 -1.2934
H -2.2770 2.1204 0.7544
C -1.7947 1.2289 1.1433
H 0.5389 -0.5185 -1.7397
H -2.5343 0.4816 1.4224
N 2.1327 -0.8668 -0.4532
SMILES: CC(=O)SC[N+](=O)[O-]

23
C9H9NO3S
H -0.8202 -2.6956 1.2465
S 1.4813 1.9961 -0.9114
C 2.6037 1.3245 0.2897
C -1.4930 0.2466 -1.1655
H 1.8201 -0.1868 -1.7676
C -0.1841 -0.2049 -0.9852
H 2.6383 2.2810 2.1736
H 3.0315 3.3708 0.8346
C -0.9864 -1.8725 0.5697
H 1.0740 -1.6079 0.0357
H -1.6871 1.0706 -1.8395
C -2.2721 -1.3980 0.3694
C -2.5487 -0.3449 -0.4897
C 3.1631 2.3638 1.2226
O -3.1157 -2.9619 1.8375
O 2.8753 0.1508 0.3540
H 4.2166 2.1560 1.3905
C 0.0599 -1.2666 -0.1140
H 0.6501 0.7488 -2.7188
O -4.5057 -1.5870 0.9056
C 0.9471 0.4595 -1.7125
H -3.5661 -0.0114 -0.6174
N -3.3820 -2.0309 1.0921
SMILES: CC(=O)SCc1ccc([N+](=O)[O-])cc1